Computed reaction thermochemistry (isolated molecules, 298.15 K, from a machine-learned potential, ±0.03 eV):

reaction: heat of reaction (eV) | Gibbs energy of reaction (eV) | log10 K
- O=C(O)C1CC([SiH3])(Cl)C1 → O=C(O)C1C=C([SiH3])C1 + hydrogen chloride (Cl): 0.761 | 0.265 | -4.5
- CC1C=C([SiH3])C1 + formic acid (O=CO) → O=C(O)C1C=C([SiH3])C1 + methane (C): -0.364 | -0.288 | 4.9
- O=C(O)C1(Cl)C=C([SiH3])C1 + hydrogen chloride (Cl) → O=C(O)C1C=C([SiH3])C1 + chlorine (ClCl): 1.201 | 1.174 | -19.9
- O=C(O)C1CC([SiH3])C1Cl → O=C(O)C1C=C([SiH3])C1 + hydrogen chloride (Cl): 0.786 | 0.290 | -4.9
- CN=C(C)c1nccnn1 + water (O) → CC(=O)c1nccnn1 + methylamine (CN): 0.086 | 0.049 | -0.8
- acetaldehyde (CC=O) + Cc1nccnn1 → CC(=O)c1nccnn1 + methane (C): -0.127 | -0.015 | 0.2
- O=C(CCl)c1nccnn1 + hydrogen chloride (Cl) → CC(=O)c1nccnn1 + chlorine (ClCl): 1.031 | 1.005 | -17.0
- CC(=O)c1ncc(Cl)nn1 + hydrogen chloride (Cl) → CC(=O)c1nccnn1 + chlorine (ClCl): 1.225 | 1.205 | -20.4
- O=CC1C=CNC=C1 + hydrogen ([H][H]) → OCC1C=CNC=C1: -0.778 | -0.374 | 6.3
- OCC1C=CNC(Br)C1 → OCC1C=CNC=C1 + hydrogen bromide (Br): 0.688 | 0.209 | -3.5
- OCC1C=CNCC1Cl → OCC1C=CNC=C1 + hydrogen chloride (Cl): 0.428 | -0.052 | 0.9
- OCC1C=CNC(Br)C1Br → OCC1C=CNC=C1 + bromine (BrBr): 1.108 | 0.602 | -10.2
- CC(=O)OCNC(=O)C(C)Cl + hydrogen chloride (Cl) → CCC(=O)NCOC(C)=O + chlorine (ClCl): 1.264 | 1.212 | -20.5
- ethane (CC) + CCC(=O)NCOC=O → CCC(=O)NCOC(C)=O + methane (C): -0.497 | -0.487 | 8.2
- acetic acid (CC(=O)O) + CCC(=O)NCO → CCC(=O)NCOC(C)=O + water (O): -0.119 | -0.064 | 1.1
- CCC(=O)NC(Cl)OC(C)=O + hydrogen chloride (Cl) → CCC(=O)NCOC(C)=O + chlorine (ClCl): 1.149 | 1.105 | -18.7
- CC(C)C1CCN(OCCl)C(=O)C1 + hydrogen chloride (Cl) → CON1CCC(C(C)C)CC1=O + chlorine (ClCl): 1.401 | 1.363 | -23.0
- CON1CCC(C(C)CCl)CC1=O + hydrogen chloride (Cl) → CON1CCC(C(C)C)CC1=O + chlorine (ClCl): 1.224 | 1.187 | -20.1
- propane (CCC) + CON1CCC(C)CC1=O → CON1CCC(C(C)C)CC1=O + methane (C): -0.126 | -0.048 | 0.8
- acetonitrile (CC#N) + CNS(=O)(=O)CN(C)C → CN(C)CS(=O)(=O)NCC#N + methane (C): -0.008 | 0.077 | -1.3
- CN(CCl)CS(=O)(=O)NCC#N + hydrogen chloride (Cl) → CN(C)CS(=O)(=O)NCC#N + chlorine (ClCl): 1.278 | 1.276 | -21.6
- CN(C)CS(=O)(=O)NC(Cl)C#N + hydrogen chloride (Cl) → CN(C)CS(=O)(=O)NCC#N + chlorine (ClCl): 1.027 | 1.012 | -17.1
- CN(C)CS(=O)(=O)NCC(N)=O → CN(C)CS(=O)(=O)NCC#N + water (O): 0.964 | 0.457 | -7.7